Bond dissociation enthalpy by substituent, computed (gas phase, 298.15 K, ±0.02 eV):

{"substituent": "acetamido", "molecule": "CC(=O)NCC(=O)NCN", "product": "CC(=O)N[CH]C(=O)NCN + [H]", "bond_dissociation_enthalpy_ev": 3.742}
{"substituent": "dimethoxyphosphoryloxy", "molecule": "COP(=O)(OC)OCC(=O)NCN", "product": "COP(=O)(OC)O[CH]C(=O)NCN + [H]", "bond_dissociation_enthalpy_ev": 4.090}
{"substituent": "hydroxy", "molecule": "NCNC(=O)CO", "product": "NCNC(=O)[CH]O + [H]", "bond_dissociation_enthalpy_ev": 3.676}
{"substituent": "methylsulfonyl", "molecule": "CS(=O)(=O)CC(=O)NCN", "product": "CS(=O)(=O)[CH]C(=O)NCN + [H]", "bond_dissociation_enthalpy_ev": 4.337}
{"substituent": "cyclopropyl", "molecule": "NCNC(=O)CC1CC1", "product": "NCNC(=O)[CH]C1CC1 + [H]", "bond_dissociation_enthalpy_ev": 3.957}

{"substituent": "nitro", "molecule": "O=[N+]([O-])C(CO)OP(=O)(O)O", "product": "[O]P(=O)(O)OC(CO)[N+](=O)[O-] + [H]", "bond_dissociation_enthalpy_ev": 5.165}
{"substituent": "vinyl", "molecule": "C=CC(CO)OP(=O)(O)O", "product": "C=CC(CO)OP([O])(=O)O + [H]", "bond_dissociation_enthalpy_ev": 5.009}
{"substituent": "cyanomethyl", "molecule": "N#CCC(CO)OP(=O)(O)O", "product": "N#CCC(CO)OP([O])(=O)O + [H]", "bond_dissociation_enthalpy_ev": 5.058}
{"substituent": "mercapto", "molecule": "O=P(O)(O)OC(S)CO", "product": "[O]P(=O)(O)OC(S)CO + [H]", "bond_dissociation_enthalpy_ev": 5.146}
{"substituent": "methyl", "molecule": "CC(CO)OP(=O)(O)O", "product": "CC(CO)OP([O])(=O)O + [H]", "bond_dissociation_enthalpy_ev": 5.095}